Distorted molecules: calculated positions (Å), displacements from the relaxed shape (Å), forces (eV/Å, ±0.009) and work on the way back, half of force times distance (eV); atoms in the order of the SMILES, hydrogens last

## N#CCOCCC(=O)O

Positions:
N1 -3.632 -0.205 1.848
C2 -2.412 -0.162 1.977
C3 -0.892 -0.439 2.023
O4 -0.266 -0.763 0.687
C5 -0.405 0.248 -0.183
C6 0.343 -0.040 -1.462
C7 1.707 0.100 -1.084
O8 2.375 0.902 -0.386
O9 2.488 -0.567 -1.958
H10 -0.464 0.466 2.344
H11 -0.654 -1.050 2.432
H12 -0.356 1.136 0.268
H13 -1.413 0.286 -0.499
H14 0.230 -0.810 -2.059
H15 0.315 0.942 -2.458
H16 3.432 -0.370 -1.726

Displacements:
N1 -0.094 0.065 0.086
C2 -0.025 0.185 0.128
C3 0.021 -0.014 0.107
O4 0.076 -0.064 0.018
C5 0.141 -0.100 0.087
C6 -0.002 -0.101 -0.013
C7 -0.091 -0.159 0.018
O8 0.162 -0.064 -0.164
O9 -0.118 -0.138 -0.029
H10 0.076 -0.051 0.018
H11 -0.019 0.184 -0.154
H12 -0.079 -0.170 0.085
H13 0.182 -0.093 0.076
H14 0.039 0.141 -0.243
H15 0.202 0.200 -0.190
H16 -0.078 -0.149 -0.063

Forces:
N1 6.312 0.555 0.742
C2 -4.517 -1.714 -0.973
C3 -8.843 22.023 -17.926
O4 -0.512 -1.710 3.666
C5 -3.210 -1.721 -3.902
C6 0.429 7.557 1.006
C7 7.067 2.657 -0.687
O8 -3.258 -1.564 0.010
O9 1.049 -1.356 -0.341
H10 0.742 1.088 0.520
H11 7.842 -22.737 15.847
H12 1.763 3.863 1.298
H13 -1.865 -0.141 -0.409
H14 -1.319 -4.242 -2.008
H15 -0.337 -2.495 3.335
H16 -1.345 -0.064 -0.180

Work:
N1 0.247
C2 0.164
C3 1.206
O4 -0.068
C5 0.310
C6 0.389
C7 0.539
O8 0.215
O9 -0.037
H10 -0.005
H11 3.387
H12 0.343
H13 0.179
H14 0.081
H15 0.600
H16 -0.063

Sum of the work: 7.486 eV. Energy above the relaxed shape: 6.559 eV

## C=C[C@H](S/C=C/CO)[C@H]1CO1

Positions:
C1 -0.981 0.682 2.556
C2 -1.666 0.220 1.558
C3 -1.726 0.641 0.161
S4 -1.379 -0.714 -0.972
C5 0.133 -1.331 -0.388
C6 1.158 -1.852 -1.193
C7 2.341 -2.568 -0.662
O8 3.486 -1.988 -1.248
C9 -0.695 1.706 -0.099
C10 -1.001 2.722 -1.097
O11 -1.042 3.023 0.342
H12 -0.261 1.513 2.397
H13 -1.029 0.343 3.591
H14 -2.393 -0.649 1.768
H15 -2.622 1.018 -0.121
H16 0.367 -1.139 0.621
H17 0.861 -2.004 -2.201
H18 2.346 -2.392 0.392
H19 2.455 -3.556 -0.887
H20 3.417 -0.991 -1.220
H21 0.350 1.469 0.089
H22 -1.933 2.763 -1.656
H23 -0.161 3.284 -1.632

Displacements:
C1 -0.020 -0.029 0.010
C2 0.036 0.034 -0.014
C3 -0.054 0.013 0.020
S4 -0.012 0.066 0.010
C5 -0.055 -0.001 0.007
C6 0.075 0.090 -0.017
C7 -0.011 -0.049 -0.023
O8 -0.013 -0.014 0.033
C9 0.001 -0.027 0.044
C10 -0.004 -0.047 0.025
O11 0.045 -0.017 0.059
H12 0.022 -0.022 0.026
H13 0.012 0.002 0.033
H14 -0.007 -0.022 -0.021
H15 0.048 0.055 0.032
H16 0.008 0.083 -0.051
H17 -0.051 0.031 0.042
H18 -0.052 -0.018 -0.052
H19 0.055 0.034 -0.052
H20 -0.044 0.030 -0.041
H21 0.004 -0.027 0.042
H22 0.014 0.023 -0.014
H23 0.028 0.010 0.001

Forces:
C1 2.329 1.976 1.457
C2 -3.521 -3.345 0.220
C3 4.353 -0.131 0.532
S4 -0.264 -0.763 -0.663
C5 2.632 -0.298 -1.986
C6 -3.658 -0.230 1.566
C7 -0.021 3.718 0.232
O8 1.074 1.978 -0.368
C9 -0.087 0.619 -0.457
C10 1.696 1.611 -0.344
O11 -0.363 -0.226 -0.856
H12 -0.592 -0.530 0.142
H13 -0.226 -0.221 -0.516
H14 1.093 1.310 -0.202
H15 -3.001 0.921 -0.729
H16 -0.053 -0.050 1.322
H17 0.265 0.011 -1.074
H18 0.114 -0.302 1.002
H19 -0.364 -2.689 -0.527
H20 -0.015 -1.886 0.059
H21 -0.184 -0.234 -0.097
H22 -0.060 -0.230 0.442
H23 -1.146 -1.011 0.844

Work:
C1 0.045
C2 0.122
C3 0.113
S4 0.027
C5 0.079
C6 0.161
C7 0.094
O8 0.027
C9 0.018
C10 0.046
O11 0.031
H12 -0.001
H13 0.010
H14 0.016
H15 0.058
H16 0.036
H17 0.029
H18 0.026
H19 0.042
H20 0.029
H21 -0.001
H22 0.006
H23 0.021

Sum of the work: 1.035 eV. Energy above the relaxed shape: 1.044 eV

## C=CO[C@H](C=C)[S@](C)=O

Positions:
C1 -2.219 -0.965 -0.852
C2 -0.919 -0.962 -1.425
O3 0.222 -0.403 -1.018
C4 0.167 0.357 0.211
C5 -0.277 1.768 0.117
C6 -0.547 2.369 -0.960
S7 1.916 0.373 0.835
C8 2.061 -1.487 1.292
O9 1.733 1.005 2.334
H10 -2.397 -0.100 0.075
H11 -2.890 -1.541 -1.279
H12 -0.518 -1.614 -2.103
H13 -0.402 -0.122 1.087
H14 -0.284 2.343 1.144
H15 -0.590 1.811 -1.925
H16 -0.827 3.333 -1.005
H17 2.881 -1.851 1.788
H18 1.192 -1.618 1.922
H19 1.947 -2.039 0.196

Displacements:
C1 -0.100 -0.072 0.043
C2 -0.027 0.042 -0.029
O3 -0.023 -0.011 -0.064
C4 -0.004 0.064 -0.060
C5 -0.002 0.055 -0.052
C6 0.031 0.059 0.021
S7 0.033 0.095 -0.120
C8 0.104 0.009 0.080
O9 -0.026 0.106 0.038
H10 -0.031 0.149 0.139
H11 0.021 -0.083 0.079
H12 0.149 0.005 0.151
H13 0.028 0.140 0.086
H14 0.025 0.095 0.034
H15 -0.053 0.036 -0.006
H16 0.054 -0.013 -0.003
H17 -0.044 -0.147 0.126
H18 0.035 0.166 0.030
H19 0.078 -0.038 -0.057

Forces:
C1 6.884 5.745 2.932
C2 -3.834 -0.183 2.754
O3 0.339 2.331 2.492
C4 0.041 -1.163 1.099
C5 1.228 -0.492 5.618
C6 -0.587 -1.515 -4.900
S7 0.088 0.023 5.010
C8 -3.142 0.575 -4.935
O9 0.427 -1.284 -4.064
H10 0.102 -2.960 -3.005
H11 -3.414 -2.423 -1.641
H12 -0.541 -1.948 -2.380
H13 0.660 0.056 -1.504
H14 0.100 -1.384 -2.068
H15 0.244 0.509 0.816
H16 -0.854 3.114 -0.021
H17 2.431 0.033 0.945
H18 -0.318 -0.190 -0.100
H19 0.144 1.156 2.954

Work:
C1 0.488
C2 -0.008
O3 0.096
C4 0.070
C5 0.161
C6 0.105
S7 0.298
C8 0.358
O9 0.151
H10 0.431
H11 0.000
H12 0.225
H13 0.052
H14 0.100
H15 0.000
H16 0.043
H17 -0.004
H18 0.023
H19 0.101

Sum of the work: 2.690 eV. Energy above the relaxed shape: 2.910 eV

## FC(F)(F)c1ccc(N2C[C@H]2C(F)(F)F)cc1

Positions:
F1 -0.665 -1.393 4.125
C2 -0.116 -2.268 3.137
F3 -1.012 -3.276 3.125
F4 1.085 -2.590 3.452
C5 -0.224 -1.419 1.736
C6 -1.257 -0.490 1.658
C7 -1.387 0.072 0.428
C8 -0.386 -0.155 -0.616
N9 -0.518 0.425 -1.918
C10 -1.038 1.867 -2.005
C11 0.367 1.382 -2.536
C12 1.572 1.799 -1.689
F13 2.599 1.042 -1.679
F14 1.222 2.229 -0.472
F15 2.026 2.985 -2.283
C16 0.600 -1.060 -0.366
C17 0.628 -1.669 0.782
H18 -2.015 -0.371 2.287
H19 -2.187 0.856 0.154
H20 -1.023 2.446 -1.110
H21 -1.677 2.033 -2.759
H22 0.603 1.223 -3.498
H23 1.285 -1.240 -1.182
H24 1.446 -2.464 0.967

Displacements:
F1 -0.015 0.038 -0.020
C2 0.090 -0.090 0.010
F3 -0.048 0.011 0.019
F4 0.048 -0.022 0.021
C5 0.040 0.022 -0.090
C6 0.028 0.039 0.064
C7 -0.017 -0.050 0.056
C8 0.046 -0.016 0.008
N9 0.044 -0.024 -0.018
C10 -0.080 0.032 0.045
C11 -0.033 -0.002 -0.086
C12 -0.006 -0.085 -0.024
F13 0.013 0.037 0.002
F14 -0.065 0.091 -0.083
F15 -0.009 -0.031 -0.070
C16 0.017 0.008 0.029
C17 -0.040 0.043 -0.047
H18 -0.006 -0.052 -0.082
H19 -0.022 0.025 -0.036
H20 -0.006 0.009 0.042
H21 0.020 -0.003 0.052
H22 -0.043 -0.015 -0.005
H23 -0.015 0.037 -0.007
H24 -0.013 -0.040 -0.043

Forces:
F1 1.414 -1.395 -0.976
C2 -3.823 4.162 -1.758
F3 1.367 -0.228 0.117
F4 0.598 -0.941 0.547
C5 -2.121 -1.289 6.541
C6 2.339 -1.225 -3.392
C7 0.137 2.631 -3.388
C8 -2.000 1.212 0.592
N9 -1.966 1.001 0.498
C10 4.924 -2.894 0.699
C11 -0.874 0.374 5.795
C12 -1.521 4.498 -1.632
F13 0.977 -1.795 0.527
F14 0.212 -1.124 0.309
F15 -0.156 -0.685 -0.045
C16 0.349 2.063 -4.912
C17 4.652 -4.751 1.904
H18 -2.497 0.425 3.128
H19 1.161 -1.515 0.728
H20 -0.034 0.224 0.292
H21 -2.526 0.517 -2.177
H22 0.542 -0.370 -3.318
H23 0.250 -0.267 0.185
H24 -1.405 1.375 -0.264

Work:
F1 0.027
C2 0.368
F3 0.033
F4 -0.030
C5 0.351
C6 0.100
C7 0.162
C8 0.053
N9 0.060
C10 0.228
C11 0.235
C12 0.167
F13 0.026
F14 0.071
F15 -0.013
C16 0.060
C17 0.240
H18 0.132
H19 0.045
H20 -0.007
H21 0.083
H22 0.001
H23 0.007
H24 0.013

Sum of the work: 2.410 eV. Energy above the relaxed shape: 2.420 eV

## COCC(=O)/C=C/c1ccncc1

Positions:
C1 -0.761 -3.051 -3.042
O2 -0.681 -2.148 -1.975
C3 -1.404 -2.603 -0.866
C4 -1.268 -1.637 0.306
O5 -1.912 -1.932 1.362
C6 -0.434 -0.450 0.200
C7 -0.258 0.346 1.210
C8 0.544 1.550 1.298
C9 1.390 1.937 0.165
C10 2.129 3.128 0.343
N11 2.117 3.948 1.413
C12 1.332 3.527 2.350
C13 0.511 2.445 2.349
H14 -0.189 -2.603 -3.862
H15 -1.820 -3.125 -3.352
H16 -0.389 -4.033 -2.829
H17 -1.085 -3.577 -0.538
H18 -2.480 -2.651 -1.114
H19 0.078 -0.325 -0.768
H20 -0.811 0.107 2.146
H21 1.497 1.354 -0.726
H22 2.773 3.413 -0.491
H23 1.293 4.244 3.213
H24 -0.104 2.167 3.212

Displacements:
C1 0.024 -0.027 0.015
O2 -0.003 -0.007 -0.012
C3 0.022 -0.009 -0.001
C4 0.020 0.024 -0.017
O5 -0.018 -0.005 0.020
C6 -0.018 0.023 0.011
C7 0.004 -0.013 -0.020
C8 -0.017 -0.017 0.050
C9 -0.013 -0.007 -0.033
C10 -0.010 0.015 0.032
N11 0.015 0.025 0.038
C12 0.033 -0.032 -0.025
C13 -0.012 0.039 -0.012
H14 0.003 0.008 0.004
H15 0.005 -0.005 0.032
H16 0.016 -0.016 -0.030
H17 0.012 0.011 0.004
H18 0.012 0.012 -0.005
H19 0.008 -0.008 -0.007
H20 -0.009 -0.017 0.005
H21 0.002 0.015 -0.034
H22 -0.025 -0.005 0.001
H23 0.017 0.024 -0.019
H24 0.004 0.002 0.007

Forces:
C1 -0.798 0.994 -1.056
O2 0.502 -0.060 0.406
C3 -0.601 1.071 0.031
C4 -2.183 -1.541 2.812
O5 1.730 0.827 -2.801
C6 0.605 -1.223 -2.884
C7 -0.656 1.302 3.553
C8 1.437 0.633 -3.205
C9 -0.370 1.201 2.948
C10 0.133 -0.867 -1.607
N11 0.836 -0.748 -2.018
C12 -0.670 2.819 3.242
C13 -1.000 -2.315 0.599
H14 -0.149 -0.255 0.175
H15 0.354 -0.177 -0.069
H16 0.323 -0.557 0.390
H17 0.209 -0.531 0.172
H18 0.252 -0.103 0.149
H19 -0.356 0.053 0.598
H20 0.324 0.031 -0.720
H21 -0.010 -0.168 -0.220
H22 -0.091 0.135 0.335
H23 -0.075 -0.987 -0.593
H24 0.256 0.467 -0.239

Work:
C1 0.031
O2 0.003
C3 0.011
C4 0.064
O5 0.046
C6 0.035
C7 0.045
C8 0.098
C9 0.050
C10 0.033
N11 0.041
C12 0.097
C13 0.043
H14 0.001
H15 0.000
H16 -0.001
H17 0.001
H18 -0.001
H19 0.004
H20 0.004
H21 -0.002
H22 -0.001
H23 0.007
H24 0.000

Sum of the work: 0.609 eV. Energy above the relaxed shape: 0.621 eV